Conformers of C=Cc1cc(/N=N/c2ccncn2)ccc1Cl, computed (isolated molecules, atoms numbered as in the SMILES, hydrogens last, ±0.4 kJ/mol)

conformer	shape	energy above the lowest (kJ/mol)
1	C1-C2-C3-C4 26°; C4-C5-N6-N7 180°; N6-N7-C8-C9 25°	0.00
2	C1-C2-C3-C4 -27°; C4-C5-N6-N7 -179°; N6-N7-C8-C9 -8°	0.20
3	C1-C2-C3-C4 25°; C4-C5-N6-N7 -4°; N6-N7-C8-C9 23°	0.39